Bond lengths and angles (computed, gas phase, atoms numbered as in the SMILES, hydrogens last):

C#CC/C=C/[C@H](CC)OC=C:

bond: length (Å)
C1#C2: 1.205
C2-C3: 1.460
C3-C4: 1.505
C4=C5: 1.330
C5-C6: 1.497
C6-C7: 1.520
C7-C8: 1.521
C6-O9: 1.430
O9-C10: 1.354
C10=C11: 1.334
C1-H12: 1.061
C3-H13: 1.093
C3-H14: 1.093
C4-H15: 1.086
C5-H16: 1.085
C6-H17: 1.095
C7-H18: 1.091
C7-H19: 1.092
C8-H20: 1.088
C8-H21: 1.089
C8-H22: 1.090
C10-H23: 1.081
C11-H24: 1.077
C11-H25: 1.078

angle: value (degrees)
C1-C2-C3: 179.5
C2-C3-C4: 114.4
C3-C4-C5: 125.7
C4-C5-C6: 123.7
C5-C6-C7: 111.6
C5-C6-O9: 110.6
C7-C6-O9: 105.9
C6-C7-C8: 112.8
C6-O9-C10: 117.8
O9-C10-C11: 128.7

C#CC/C=C/[C@H](O)OC=C:

bond: length (Å)
C1#C2: 1.205
C2-C3: 1.460
C3-C4: 1.504
C4=C5: 1.330
C5-C6: 1.496
C6-O7: 1.403
C6-O8: 1.410
O8-C9: 1.365
C9=C10: 1.328
C1-H11: 1.061
C3-H12: 1.092
C3-H13: 1.093
C4-H14: 1.082
C5-H15: 1.083
C6-H16: 1.093
O7-H17: 0.962
C9-H18: 1.082
C10-H19: 1.077
C10-H20: 1.079

angle: value (degrees)
C1-C2-C3: 179.2
C2-C3-C4: 114.6
C3-C4-C5: 124.9
C4-C5-C6: 124.5
C5-C6-O7: 111.4
C5-C6-O8: 108.9
O7-C6-O8: 111.5
C6-O8-C9: 114.2
O8-C9-C10: 121.6

C#CC/C=C/[C@H](OC=C)C(F)F:

bond: length (Å)
C1#C2: 1.205
C2-C3: 1.460
C3-C4: 1.504
C4=C5: 1.329
C5-C6: 1.497
C6-O7: 1.411
O7-C8: 1.366
C8=C9: 1.328
C6-C10: 1.521
C10-F11: 1.357
C10-F12: 1.357
C1-H13: 1.061
C3-H14: 1.092
C3-H15: 1.092
C4-H16: 1.082
C5-H17: 1.083
C6-H18: 1.096
C8-H19: 1.082
C9-H20: 1.079
C9-H21: 1.077
C10-H22: 1.089

angle: value (degrees)
C1-C2-C3: 179.1
C2-C3-C4: 114.5
C3-C4-C5: 124.7
C4-C5-C6: 123.7
C5-C6-O7: 110.3
C5-C6-C10: 110.5
O7-C6-C10: 108.4
C6-O7-C8: 116.5
O7-C8-C9: 121.4
C6-C10-F11: 109.6
C6-C10-F12: 109.7
F11-C10-F12: 107.1

C#CC/C=C\[C@H](OC=C)C(F)F:

bond: length (Å)
C1#C2: 1.204
C2-C3: 1.463
C3-C4: 1.505
C4=C5: 1.332
C5-C6: 1.499
C6-O7: 1.418
O7-C8: 1.359
C8=C9: 1.332
C6-C10: 1.519
C10-F11: 1.352
C10-F12: 1.356
C1-H13: 1.061
C3-H14: 1.088
C3-H15: 1.093
C4-H16: 1.083
C5-H17: 1.082
C6-H18: 1.093
C8-H19: 1.080
C9-H20: 1.078
C9-H21: 1.078
C10-H22: 1.089

angle: value (degrees)
C1-C2-C3: 178.9
C2-C3-C4: 111.5
C3-C4-C5: 126.5
C4-C5-C6: 126.2
C5-C6-O7: 111.8
C5-C6-C10: 112.0
O7-C6-C10: 104.5
C6-O7-C8: 116.7
O7-C8-C9: 128.0
C6-C10-F11: 111.0
C6-C10-F12: 108.6
F11-C10-F12: 107.6

C#CC/C=C/[C@H](OC=C)c1ccc(N)cc1:

bond: length (Å)
C1#C2: 1.205
C2-C3: 1.460
C3-C4: 1.505
C4=C5: 1.330
C5-C6: 1.496
C6-O7: 1.428
O7-C8: 1.356
C8=C9: 1.333
C6-C10: 1.511
C10:C11: 1.391
C11:C12: 1.388
C12:C13: 1.396
C13-N14: 1.398
C13:C15: 1.396
C15:C16: 1.387
C16:C10: 1.392
C1-H17: 1.061
C3-H18: 1.092
C3-H19: 1.093
C4-H20: 1.085
C5-H21: 1.084
C6-H22: 1.095
C8-H23: 1.081
C9-H24: 1.078
C9-H25: 1.078
C11-H26: 1.083
C12-H27: 1.082
N14-H28: 1.006
N14-H29: 1.006
C15-H30: 1.083
C16-H31: 1.082

angle: value (degrees)
C1-C2-C3: 179.4
C2-C3-C4: 114.4
C3-C4-C5: 125.5
C4-C5-C6: 123.0
C5-C6-O7: 106.1
C5-C6-C10: 110.9
O7-C6-C10: 112.0
C6-O7-C8: 116.9
O7-C8-C9: 128.4
C6-C10-C11: 120.3
C6-C10-C16: 121.1
C11-C10-C16: 118.5
C10-C11-C12: 121.1
C11-C12-C13: 120.3

C#CC/C=C\[C@H](OC=C)c1ccc(N)cc1:

bond: length (Å)
C1#C2: 1.205
C2-C3: 1.465
C3-C4: 1.507
C4=C5: 1.333
C5-C6: 1.497
C6-O7: 1.427
O7-C8: 1.357
C8=C9: 1.333
C6-C10: 1.514
C10:C11: 1.391
C11:C12: 1.388
C12:C13: 1.395
C13-N14: 1.398
C13:C15: 1.396
C15:C16: 1.387
C16:C10: 1.392
C1-H17: 1.061
C3-H18: 1.089
C3-H19: 1.091
C4-H20: 1.083
C5-H21: 1.084
C6-H22: 1.092
C8-H23: 1.081
C9-H24: 1.078
C9-H25: 1.078
C11-H26: 1.081
C12-H27: 1.083
N14-H28: 1.006
N14-H29: 1.006
C15-H30: 1.082
C16-H31: 1.084

angle: value (degrees)
C1-C2-C3: 178.4
C2-C3-C4: 111.8
C3-C4-C5: 126.2
C4-C5-C6: 126.1
C5-C6-O7: 106.2
C5-C6-C10: 110.2
O7-C6-C10: 112.4
C6-O7-C8: 116.7
O7-C8-C9: 128.2
C6-C10-C11: 121.6
C6-C10-C16: 119.7
C11-C10-C16: 118.7
C10-C11-C12: 120.7
C11-C12-C13: 120.6